## Vibrations, calculated (gas phase, harmonic)

### Fc1ccc([C@H]2C=CCC[C@@H]2CCl)cc1, C13H14ClF

Vibrational wavenumbers, cm⁻¹: 39, 45, 69, 97, 123, 186, 196, 224, 268, 337, 351, 400, 421, 425, 436, 505, 544, 558, 589, 644, 671, 708, 736, 749, 797, 834, 846, 851, 875, 895, 913, 959, 969, 980, 990, 1017, 1035, 1043, 1068, 1099, 1112, 1122, 1173, 1177, 1219, 1226, 1237, 1250, 1265, 1285, 1296, 1312, 1321, 1332, 1355, 1377, 1382, 1396, 1425, 1452, 1485, 1487, 1499, 1550, 1642, 1658, 1700, 2992, 3016, 3027, 3038, 3066, 3087, 3089, 3149, 3151, 3173, 3177, 3180, 3214, 3216
Zero-point energy: 6.497 eV
Entropy at 298.15 K (vibrations below 60 cm^-1 counted as 60): 480.6 J/(mol K)
Rotational constants (GHz): 0.831, 0.340, 0.265

### CC(=O)ONC(=O)Nc1ccccc1, C9H10N2O3

Vibrational wavenumbers, cm⁻¹: 16, 27, 38, 66, 79, 91, 169, 245, 253, 324, 347, 402, 412, 476, 513, 552, 560, 600, 625, 630, 694, 703, 724, 765, 816, 846, 868, 918, 920, 984, 1006, 1006, 1015, 1032, 1056, 1070, 1077, 1112, 1173, 1201, 1244, 1268, 1295, 1344, 1363, 1409, 1455, 1481, 1483, 1489, 1536, 1587, 1647, 1656, 1789, 1828, 3068, 3148, 3167, 3184, 3189, 3198, 3212, 3255, 3490, 3634
Zero-point energy: 5.073 eV
Entropy at 298.15 K (vibrations below 60 cm^-1 counted as 60): 484.7 J/(mol K)
Rotational constants (GHz): 1.535, 0.338, 0.294

### CS(=O)(=O)/C=N\OC(=O)CC(N)=O, C5H8N2O5S

Vibrational wavenumbers, cm⁻¹: 24, 35, 62, 69, 100, 130, 141, 200, 220, 239, 260, 350, 373, 404, 429, 450, 469, 516, 544, 577, 581, 593, 645, 725, 774, 815, 867, 914, 943, 955, 973, 986, 995, 1121, 1160, 1189, 1217, 1281, 1296, 1362, 1385, 1412, 1455, 1464, 1468, 1644, 1645, 1768, 1868, 3054, 3075, 3148, 3158, 3179, 3200, 3588, 3713
Zero-point energy: 4.042 eV
Entropy at 298.15 K (vibrations below 60 cm^-1 counted as 60): 494.4 J/(mol K)
Rotational constants (GHz): 1.101, 0.544, 0.427

### C1CC[C@H]2CCN[C@H]3CCCC[C@H]3[C@@H]2SC1, C14H25NS

Vibrational wavenumbers, cm⁻¹: 46, 79, 116, 150, 159, 187, 224, 239, 251, 287, 295, 320, 340, 347, 368, 406, 416, 452, 478, 492, 502, 540, 574, 660, 687, 760, 776, 800, 806, 819, 855, 864, 876, 879, 903, 923, 930, 957, 963, 999, 1002, 1016, 1034, 1061, 1081, 1088, 1096, 1099, 1103, 1123, 1129, 1138, 1165, 1178, 1184, 1210, 1221, 1232, 1248, 1262, 1280, 1283, 1296, 1304, 1311, 1326, 1336, 1341, 1349, 1357, 1371, 1378, 1383, 1389, 1390, 1392, 1392, 1398, 1408, 1410, 1424, 1465, 1478, 1483, 1484, 1488, 1492, 1495, 1497, 1500, 1502, 1508, 2926, 2957, 2996, 3005, 3010, 3014, 3019, 3020, 3021, 3027, 3027, 3032, 3035, 3038, 3060, 3060, 3067, 3071, 3073, 3074, 3079, 3082, 3089, 3097, 3523
Zero-point energy: 10.272 eV
Entropy at 298.15 K (vibrations below 60 cm^-1 counted as 60): 492.9 J/(mol K)
Rotational constants (GHz): 0.771, 0.360, 0.282

### C1CC[C@H]2CCN[C@H]3CCCC[C@@H]3[C@H]2SC1, C14H25NS

Vibrational wavenumbers, cm⁻¹: 51, 75, 107, 146, 162, 192, 206, 229, 252, 286, 314, 315, 329, 351, 374, 412, 417, 443, 472, 485, 509, 531, 571, 610, 686, 737, 766, 779, 792, 828, 847, 869, 883, 898, 910, 925, 936, 968, 988, 997, 1012, 1028, 1041, 1068, 1082, 1089, 1097, 1110, 1123, 1130, 1136, 1144, 1167, 1196, 1205, 1212, 1218, 1240, 1243, 1269, 1277, 1284, 1292, 1301, 1312, 1324, 1334, 1336, 1339, 1365, 1370, 1375, 1378, 1380, 1388, 1391, 1393, 1395, 1397, 1416, 1425, 1464, 1479, 1483, 1486, 1490, 1494, 1496, 1500, 1502, 1508, 1523, 2919, 2924, 2980, 2995, 3013, 3016, 3020, 3020, 3021, 3024, 3026, 3026, 3030, 3036, 3059, 3062, 3066, 3068, 3070, 3071, 3073, 3075, 3081, 3094, 3521
Zero-point energy: 10.268 eV
Entropy at 298.15 K (vibrations below 60 cm^-1 counted as 60): 495.2 J/(mol K)
Rotational constants (GHz): 0.746, 0.358, 0.276

### C1CC[C@H]2CCN[C@@H]3CCCC[C@H]3[C@H]2SC1, C14H25NS

Vibrational wavenumbers, cm⁻¹: 59, 70, 106, 139, 159, 201, 213, 220, 236, 258, 277, 301, 316, 344, 370, 391, 408, 449, 490, 501, 530, 541, 602, 643, 696, 709, 746, 770, 783, 793, 854, 868, 887, 905, 906, 921, 939, 952, 976, 986, 1003, 1026, 1039, 1056, 1069, 1089, 1098, 1106, 1115, 1132, 1141, 1151, 1166, 1192, 1195, 1205, 1230, 1245, 1256, 1266, 1268, 1279, 1295, 1298, 1303, 1317, 1328, 1336, 1339, 1342, 1357, 1371, 1374, 1380, 1387, 1390, 1397, 1400, 1402, 1413, 1421, 1467, 1486, 1488, 1490, 1493, 1496, 1501, 1506, 1508, 1519, 1522, 2945, 2951, 2994, 3005, 3008, 3012, 3018, 3019, 3024, 3024, 3031, 3037, 3041, 3045, 3048, 3057, 3061, 3066, 3073, 3077, 3082, 3085, 3097, 3104, 3532
Zero-point energy: 10.266 eV
Entropy at 298.15 K (vibrations below 60 cm^-1 counted as 60): 498.3 J/(mol K)
Rotational constants (GHz): 0.825, 0.358, 0.277